Bond strengths (computed, isolated molecules, 298.15 K, some bonds left out, ±0.02 eV)

**CC(=O)C1CCCC(CN)N1**

| bond | radicals formed | bond dissociation enthalpy (eV) |
| --- | --- | --- |
| C-H | CC(=O)C1CC[CH]C(CN)N1 + [H] | 4.372 |
| C-H | CC(=O)C1[CH]CCC(CN)N1 + [H] | 4.338 |
| N-H | CC(=O)C1CCCC(C[NH])N1 + [H] | 4.327 |
| C-H | CC(=O)C1C[CH]CC(CN)N1 + [H] | 4.302 |
| C-H | [CH2]C(=O)C1CCCC(CN)N1 + [H] | 4.136 |
| N-H | CC(=O)C1CCCC(CN)[N]1 + [H] | 4.133 |
| C-H | CC(=O)C1CCCC([CH]N)N1 + [H] | 3.986 |
| C-H | CC(=O)C1CCC[C](CN)N1 + [H] | 3.922 |
| C-N | [CH2]C1CCCC(C(C)=O)N1 + [NH2] | 3.781 |
| C-C | [CH3] + NCC1CCCC([C]=O)N1 | 3.663 |
| C-C | CC(=O)C1CCC[CH]N1 + [CH2]N | 3.339 |
| C-C | C[C]=O + NCC1CCC[CH]N1 | 3.277 |

**COC(=O)C(O)C1CC1**

| bond | radicals formed | bond dissociation enthalpy (eV) |
| --- | --- | --- |
| O-H | COC(=O)C([O])C1CC1 + [H] | 4.790 |
| C-H | COC(=O)C(O)C1[CH]C1 + [H] | 4.736 |
| C-H | COC(=O)C(O)[C]1CC1 + [H] | 4.701 |
| C-O | C[O] + O=[C]C(O)C1CC1 | 4.432 |
| C-H | [CH2]OC(=O)C(O)C1CC1 + [H] | 4.335 |
| C-C | CO[C]=O + O[CH]C1CC1 | 3.882 |
| C-O | COC(=O)[CH]C1CC1 + [OH] | 3.771 |
| C-C | COC(=O)[CH]O + [CH]1CC1 | 3.694 |
| C-H | COC(=O)[C](O)C1CC1 + [H] | 3.501 |

**CC#CCC(=O)O**

| bond | radicals formed | bond dissociation enthalpy (eV) |
| --- | --- | --- |
| C-C | [CH3] + [C]#CCC(=O)O | 5.484 |
| C-C | [C]#CC + [CH2]C(=O)O | 5.126 |
| O-H | CC#CCC([O])=O + [H] | 4.737 |
| C-O | CC#CC[C]=O + [OH] | 4.719 |
| C-H | [CH2]C#CCC(=O)O + [H] | 3.968 |
| C-H | CC#C[CH]C(=O)O + [H] | 3.662 |
| C-C | [CH2]C#CC + O=[C]O | 3.426 |

**CN(C)CC(C)(C)CN**

| bond | radicals formed | bond dissociation enthalpy (eV) |
| --- | --- | --- |
| C-H | [CH2]C(C)(CN)CN(C)C + [H] | 4.417 |
| N-H | CN(C)CC(C)(C)C[NH] + [H] | 4.286 |
| C-H | CN(C)[CH]C(C)(C)CN + [H] | 4.115 |
| C-H | [CH2]N(C)CC(C)(C)CN + [H] | 4.002 |
| C-H | CN(C)CC(C)(C)[CH]N + [H] | 3.980 |
| C-N | [CH2]C(C)(C)CN(C)C + [NH2] | 3.772 |
| C-C | C[C](CN)CN(C)C + [CH3] | 3.746 |
| C-N | C[N]C + [CH2]C(C)(C)CN | 3.404 |
| C-C | C[C](C)CN(C)C + [CH2]N | 3.387 |
| C-C | [CH2]N(C)C + C[C](C)CN | 3.376 |
| C-N | [CH3] + C[N]CC(C)(C)CN | 3.294 |

**CC(=O)NCC(O)CC(=O)O**

| bond | radicals formed | bond dissociation enthalpy (eV) |
| --- | --- | --- |
| O-H | CC(=O)NCC(O)CC([O])=O + [H] | 4.816 |
| C-O | CC(=O)NCC(O)C[C]=O + [OH] | 4.815 |
| O-H | CC(=O)NCC([O])CC(=O)O + [H] | 4.813 |
| N-H | CC(=O)[N]CC(O)CC(=O)O + [H] | 4.768 |
| C-N | CC([NH])=O + [CH2]C(O)CC(=O)O | 4.327 |
| C-H | [CH2]C(=O)NCC(O)CC(=O)O + [H] | 4.308 |
| C-N | C[C]=O + [NH]CC(O)CC(=O)O | 4.306 |
| C-O | CC(=O)NC[CH]CC(=O)O + [OH] | 4.278 |
| C-H | CC(=O)N[CH]C(O)CC(=O)O + [H] | 4.226 |
| C-H | CC(=O)NCC(O)[CH]C(=O)O + [H] | 4.210 |
| C-C | [CH2]C(O)CNC(C)=O + O=[C]O | 4.198 |
| C-H | CC(=O)NC[C](O)CC(=O)O + [H] | 4.081 |
| C-C | [CH3] + O=[C]NCC(O)CC(=O)O | 3.887 |
| C-C | CC(=O)NC[CH]O + [CH2]C(=O)O | 3.633 |
| C-C | [CH2]NC(C)=O + O=C(O)C[CH]O | 3.628 |

**Cc1cccc(NC(=O)CBr)c1**

| bond | radicals formed | bond dissociation enthalpy (eV) |
| --- | --- | --- |
| C-H | Cc1cc[c]c(NC(=O)CBr)c1 + [H] | 4.928 |
| C-H | Cc1[c]ccc(NC(=O)CBr)c1 + [H] | 4.915 |
| C-H | Cc1[c]c(NC(=O)CBr)ccc1 + [H] | 4.914 |
| C-H | Cc1c[c]cc(NC(=O)CBr)c1 + [H] | 4.887 |
| C-N | Cc1c[c]ccc1 + [NH]C(=O)CBr | 4.876 |
| C-C | [CH3] + O=C(CBr)Nc1c[c]ccc1 | 4.485 |
| N-H | Cc1cccc([N]C(=O)CBr)c1 + [H] | 4.216 |
| C-H | Cc1cccc(NC(=O)[CH]Br)c1 + [H] | 4.075 |
| C-H | [CH2]c1cccc(NC(=O)CBr)c1 + [H] | 3.896 |
| C-C | Cc1cccc(N[C]=O)c1 + [CH2]Br | 3.735 |
| C-N | Cc1cccc([NH])c1 + O=[C]CBr | 3.655 |
| C-Br | [CH2]C(=O)Nc1cccc(C)c1 + [Br] | 2.859 |